**Calculated enthalpies of homolysis (isolated molecules, 298.15 K, ±2 kJ/mol)**

FC(F)(F)Oc1ccnc(S)c1:

bond: radicals formed | enthalpy of homolysis (kJ/mol)
C-F: [F] + F[C](F)Oc1ccnc(S)c1 | 530.7
C-H: FC(F)(F)Oc1[c]cnc(S)c1 + [H] | 483.3
C-H: FC(F)(F)Oc1[c]c(S)ncc1 + [H] | 480.6
C-O: [O]C(F)(F)F + Sc1c[c]ccn1 | 459.0
C-H: FC(F)(F)Oc1c[c]nc(S)c1 + [H] | 453.1
C-O: F[C](F)F + [O]c1ccnc(S)c1 | 364.9
S-H: FC(F)(F)Oc1ccnc([S])c1 + [H] | 364.3
C-S: FC(F)(F)Oc1c[c]ncc1 + [SH] | 356.2

C#CC1CCN(c2ccccc2)C(=O)C1:

C-H: [C]#CC1CCN(c2ccccc2)C(=O)C1 + [H] | 557.5
C-C: [C]#C + O=C1C[CH]CCN1c1ccccc1 | 512.0
C-H: C#CC1CCN(c2cc[c]cc2)C(=O)C1 + [H] | 473.2
C-H: C#CC1CCN(c2c[c]ccc2)C(=O)C1 + [H] | 470.9
C-H: C#CC1CCN(c2[c]cccc2)C(=O)C1 + [H] | 468.3
C-N: C#CC1CC[N]C(=O)C1 + [c]1ccccc1 | 437.8
C-H: C#CC1[CH]CN(c2ccccc2)C(=O)C1 + [H] | 419.2
C-H: C#CC1[CH]C(=O)N(c2ccccc2)CC1 + [H] | 395.2
C-H: C#CC1C[CH]N(c2ccccc2)C(=O)C1 + [H] | 379.8
C-H: C#C[C]1CCN(c2ccccc2)C(=O)C1 + [H] | 361.4

NCCC(O)C(O)S:

O-H: NCCC([O])C(O)S + [H] | 460.7
O-H: NCCC(O)C([O])S + [H] | 454.2
C-H: NC[CH]C(O)C(O)S + [H] | 422.9
N-H: [NH]CCC(O)C(O)S + [H] | 421.7
C-O: NCC[CH]C(O)S + [OH] | 409.7
C-H: N[CH]CC(O)C(O)S + [H] | 390.4
C-H: NCCC(O)[C](O)S + [H] | 385.3
C-H: NCC[C](O)C(O)S + [H] | 385.3
C-O: NCCC(O)[CH]S + [OH] | 383.9
C-C: [CH2]CN + O[CH]C(O)S | 373.0
C-N: [NH2] + [CH2]CC(O)C(O)S | 372.3
S-H: NCCC(O)C(O)[S] + [H] | 370.5
C-C: [CH2]N + [CH2]C(O)C(O)S | 360.4
C-C: NCC[CH]O + O[CH]S | 340.6
C-S: NCCC(O)[CH]O + [SH] | 302.4

CC(C)(C)CC(=O)c1cccc(CN)c1:

C-H: CC(C)(C)CC(=O)c1cc[c]c(CN)c1 + [H] | 471.3
C-H: CC(C)(C)CC(=O)c1c[c]cc(CN)c1 + [H] | 470.7
C-H: CC(C)(C)CC(=O)c1[c]ccc(CN)c1 + [H] | 466.8
C-H: CC(C)(C)CC(=O)c1[c]c(CN)ccc1 + [H] | 465.9
C-H: [CH2]C(C)(C)CC(=O)c1cccc(CN)c1 + [H] | 429.6
N-H: CC(C)(C)CC(=O)c1cccc(C[NH])c1 + [H] | 418.5
C-C: CC(C)(C)C[C]=O + NCc1c[c]ccc1 | 404.7
C-C: CC(C)(C)CC(=O)c1c[c]ccc1 + [CH2]N | 399.1
C-H: CC(C)(C)[CH]C(=O)c1cccc(CN)c1 + [H] | 386.2
C-C: [CH3] + C[C](C)CC(=O)c1cccc(CN)c1 | 359.1
C-C: [CH2]C(C)(C)C + NCc1cccc([C]=O)c1 | 349.2
C-H: CC(C)(C)CC(=O)c1cccc([CH]N)c1 + [H] | 336.6
C-C: C[C](C)C + [CH2]C(=O)c1cccc(CN)c1 | 336.4
C-N: [CH2]c1cccc(C(=O)CC(C)(C)C)c1 + [NH2] | 307.3

CCC=CCC(=O)OC:

C-H: CCC=[C]CC(=O)OC + [H] | 459.5
C-H: CC[C]=CCC(=O)OC + [H] | 453.1
C-H: [CH2]CC=CCC(=O)OC + [H] | 425.3
C-C: [CH2]C + [CH]=CCC(=O)OC | 420.9
C-O: CCC=CC[C]=O + C[O] | 418.0
C-H: [CH2]OC(=O)CC=CCC + [H] | 415.9
C-C: [CH]=CCC + [CH2]C(=O)OC | 406.8
C-O: CCC=CCC([O])=O + [CH3] | 365.8
C-H: C[CH]C=CCC(=O)OC + [H] | 355.5
C-H: CCC=C[CH]C(=O)OC + [H] | 337.7
C-C: [CH2]C=CCC + CO[C]=O | 329.0
C-C: [CH3] + [CH2]C=CCC(=O)OC | 314.6